Computed vibrations (isolated molecules, harmonic):

C=C[C@]1(N(C)[C@H]2CCN[C@@H]2Br)C[C@H](C(F)F)N[C@@H]1[Si](C)(C)C, C15H28BrF2N3Si

Frequencies (harmonic, cm-1): 26, 33, 40, 59, 60, 65, 76, 99, 111, 129, 143, 148, 151, 158, 169, 171, 182, 188, 199, 207, 229, 236, 242, 253, 283, 299, 307, 315, 339, 347, 366, 414, 455, 487, 525, 550, 569, 601, 626, 632, 664, 679, 685, 689, 698, 701, 708, 742, 768, 774, 815, 822, 854, 860, 865, 865, 874, 892, 921, 939, 952, 962, 974, 1001, 1029, 1031, 1044, 1050, 1065, 1083, 1102, 1109, 1118, 1137, 1142, 1153, 1156, 1186, 1192, 1215, 1228, 1239, 1246, 1252, 1275, 1284, 1286, 1289, 1292, 1311, 1314, 1322, 1330, 1337, 1361, 1379, 1393, 1412, 1422, 1426, 1444, 1455, 1457, 1462, 1462, 1465, 1470, 1472, 1479, 1486, 1495, 1502, 1506, 1525, 1530, 1682, 2957, 3012, 3014, 3024, 3027, 3030, 3048, 3072, 3075, 3090, 3102, 3104, 3104, 3106, 3112, 3114, 3126, 3126, 3127, 3134, 3136, 3145, 3154, 3157, 3181, 3242, 3489, 3580
Zero-point energy: 265.7 kcal/mol
Entropy at 298.15 K (vibrations below 60 cm^-1 counted as 60): 720.2 J/(mol K)
Rotational constants (GHz): 0.283, 0.152, 0.115

C=C[C@]1(N(C)[C@@H]2CCN[C@H]2Br)C[C@H](C(F)F)N[C@H]1[Si](C)(C)C, C15H28BrF2N3Si

Frequencies (harmonic, cm-1): 26, 29, 37, 42, 60, 72, 76, 91, 120, 125, 155, 160, 170, 174, 190, 194, 200, 212, 219, 220, 228, 231, 251, 264, 266, 300, 311, 317, 341, 357, 378, 404, 463, 491, 509, 538, 592, 610, 613, 628, 654, 677, 684, 687, 692, 706, 722, 735, 765, 787, 804, 812, 825, 854, 858, 867, 877, 893, 902, 933, 936, 960, 987, 1001, 1018, 1031, 1034, 1043, 1050, 1083, 1102, 1111, 1124, 1133, 1147, 1156, 1163, 1183, 1209, 1224, 1231, 1241, 1250, 1272, 1276, 1282, 1284, 1284, 1292, 1302, 1308, 1312, 1327, 1336, 1343, 1385, 1395, 1419, 1423, 1432, 1437, 1453, 1458, 1460, 1463, 1463, 1466, 1472, 1476, 1480, 1496, 1499, 1506, 1524, 1530, 1690, 2975, 3013, 3014, 3016, 3019, 3024, 3026, 3065, 3076, 3078, 3098, 3100, 3101, 3102, 3103, 3111, 3119, 3122, 3124, 3126, 3129, 3148, 3152, 3165, 3186, 3237, 3564, 3586
Zero-point energy: 265.8 kcal/mol
Entropy at 298.15 K (vibrations below 60 cm^-1 counted as 60): 711.8 J/(mol K)
Rotational constants (GHz): 0.284, 0.155, 0.118

CC(C)[C@@]1(C(=O)Nc2cccnc2)CN[C@@H](N(O)CCO)NC1, C15H25N5O3

Frequencies (harmonic, cm-1): 16, 24, 46, 51, 61, 74, 84, 102, 119, 155, 166, 188, 202, 219, 236, 244, 258, 273, 277, 294, 328, 343, 355, 368, 386, 407, 410, 416, 418, 463, 516, 525, 531, 540, 550, 571, 599, 611, 628, 663, 685, 718, 756, 809, 811, 828, 859, 863, 877, 904, 914, 926, 931, 932, 962, 963, 974, 979, 994, 1009, 1034, 1042, 1051, 1064, 1081, 1104, 1116, 1130, 1141, 1144, 1161, 1163, 1176, 1187, 1208, 1216, 1222, 1247, 1259, 1264, 1284, 1295, 1305, 1322, 1340, 1352, 1363, 1374, 1379, 1380, 1394, 1399, 1403, 1413, 1427, 1428, 1456, 1473, 1483, 1490, 1491, 1498, 1505, 1506, 1507, 1508, 1518, 1527, 1528, 1564, 1632, 1640, 1747, 2951, 2999, 3004, 3026, 3032, 3036, 3047, 3055, 3075, 3076, 3101, 3104, 3109, 3123, 3127, 3142, 3165, 3181, 3209, 3250, 3504, 3523, 3622, 3638, 3802
Zero-point energy: 259.1 kcal/mol
Entropy at 298.15 K (vibrations below 60 cm^-1 counted as 60): 653.1 J/(mol K)
Rotational constants (GHz): 0.605, 0.116, 0.110

CC(=O)OCC(=O)N(C)CO, C6H11NO4

Frequencies (harmonic, cm-1): 48, 70, 74, 92, 101, 101, 142, 187, 252, 312, 327, 396, 449, 473, 511, 580, 597, 618, 665, 712, 846, 876, 966, 1010, 1035, 1045, 1074, 1086, 1100, 1151, 1157, 1252, 1288, 1298, 1322, 1385, 1402, 1418, 1444, 1458, 1480, 1480, 1486, 1489, 1495, 1524, 1543, 1739, 1780, 3054, 3068, 3075, 3107, 3128, 3131, 3147, 3169, 3170, 3185, 3728
Zero-point energy: 113.4 kcal/mol
Entropy at 298.15 K (vibrations below 60 cm^-1 counted as 60): 461.3 J/(mol K)
Rotational constants (GHz): 1.810, 0.786, 0.670

CP(C)c1c(O)c(S)c(O)n1[P@](C)CS[C@@H]1C[C@H]1O[Si](C)(C)C, C14H27NO3P2S2Si

Frequencies (harmonic, cm-1): 10, 14, 18, 28, 30, 44, 58, 68, 90, 94, 113, 127, 137, 144, 153, 158, 164, 171, 183, 185, 192, 196, 199, 205, 215, 222, 225, 230, 236, 247, 271, 277, 292, 299, 306, 317, 325, 359, 393, 394, 406, 413, 440, 511, 542, 553, 619, 661, 670, 673, 685, 688, 693, 701, 708, 717, 727, 728, 734, 742, 764, 774, 779, 788, 832, 858, 866, 871, 881, 884, 895, 910, 914, 927, 937, 957, 959, 972, 1031, 1054, 1094, 1121, 1127, 1153, 1160, 1187, 1193, 1208, 1244, 1265, 1268, 1289, 1291, 1293, 1297, 1311, 1317, 1325, 1408, 1428, 1455, 1459, 1460, 1462, 1464, 1468, 1469, 1471, 1473, 1476, 1476, 1478, 1481, 1487, 1531, 1559, 1620, 2658, 3024, 3027, 3032, 3032, 3034, 3040, 3053, 3106, 3108, 3110, 3115, 3117, 3119, 3120, 3123, 3124, 3125, 3132, 3132, 3140, 3145, 3150, 3175, 3242, 3698, 3706
Zero-point energy: 246.9 kcal/mol
Entropy at 298.15 K (vibrations below 60 cm^-1 counted as 60): 817.9 J/(mol K)
Rotational constants (GHz): 0.345, 0.071, 0.064

CP(C)c1c(O)c(S)c(O)n1[P@](C)CS[C@@H]1C[C@@H]1O[Si](C)(C)C, C14H27NO3P2S2Si

Frequencies (harmonic, cm-1): 24, 26, 39, 45, 50, 59, 66, 83, 92, 109, 116, 124, 136, 143, 152, 155, 159, 175, 186, 186, 192, 192, 198, 208, 213, 217, 226, 238, 240, 253, 260, 272, 288, 306, 308, 313, 324, 369, 384, 401, 411, 450, 490, 521, 550, 556, 627, 657, 670, 672, 675, 686, 688, 692, 701, 707, 711, 729, 735, 748, 762, 778, 780, 805, 830, 840, 850, 864, 875, 882, 886, 897, 916, 922, 929, 952, 970, 979, 1048, 1058, 1095, 1124, 1140, 1152, 1162, 1179, 1184, 1208, 1251, 1263, 1268, 1287, 1292, 1296, 1312, 1321, 1322, 1327, 1412, 1422, 1455, 1458, 1458, 1460, 1464, 1467, 1468, 1471, 1471, 1474, 1479, 1479, 1484, 1485, 1532, 1560, 1615, 2656, 3017, 3028, 3032, 3032, 3034, 3037, 3042, 3099, 3104, 3110, 3114, 3114, 3116, 3119, 3119, 3121, 3121, 3123, 3131, 3139, 3142, 3151, 3152, 3241, 3685, 3707
Zero-point energy: 247.0 kcal/mol
Entropy at 298.15 K (vibrations below 60 cm^-1 counted as 60): 809.1 J/(mol K)
Rotational constants (GHz): 0.277, 0.133, 0.117